Distorted molecules, calculated positions (bohr) and forces (hartree/bohr, ±0.00018). Atoms in the order of the SMILES, hydrogens last

# C[C@@H]1C(=O)N[C@@H]1CF

Energy above the relaxed shape: 0.2141 hartree

| atom | x (bohr) | y (bohr) | z (bohr) | Fx (hartree/bohr) | Fy (hartree/bohr) | Fz (hartree/bohr) |
| --- | --- | --- | --- | --- | --- | --- |
| C1 | -2.377 | 1.914 | -1.120 | 0.3942 | 0.1228 | -0.1413 |
| C2 | -0.292 | 1.638 | 0.855 | -0.0503 | -0.0156 | -0.0592 |
| C3 | 2.387 | 2.004 | -0.139 | -0.0741 | 0.0219 | 0.0658 |
| O4 | 3.231 | 3.924 | -0.747 | 0.0680 | 0.0582 | -0.0495 |
| N5 | 2.979 | -0.245 | 0.865 | 0.1520 | 0.0495 | -0.0375 |
| C6 | 0.762 | -0.905 | 1.478 | -0.2094 | -0.1191 | 0.0281 |
| C7 | -0.325 | -3.158 | -0.141 | -0.1035 | 0.0967 | -0.0620 |
| F8 | 0.955 | -5.100 | 0.293 | 0.0586 | -0.1074 | 0.0382 |
| H9 | -2.671 | 3.825 | -2.014 | 0.0171 | -0.0006 | 0.0272 |
| H10 | -3.846 | 1.495 | -0.986 | -0.4055 | -0.1304 | 0.0739 |
| H11 | -1.989 | 1.090 | -3.138 | 0.0092 | -0.0017 | 0.0359 |
| H12 | -1.184 | 2.540 | 2.347 | 0.0112 | 0.0288 | 0.0405 |
| H13 | 4.559 | -1.082 | 0.640 | 0.0455 | -0.0357 | 0.0002 |
| H14 | 0.053 | -1.668 | 3.273 | 0.0268 | 0.0116 | 0.0172 |
| H15 | -0.144 | -2.869 | -2.227 | -0.0001 | 0.0140 | 0.0104 |
| H16 | -2.669 | -3.473 | -0.018 | 0.0601 | 0.0069 | 0.0122 |

# CC(=O)OCOC(=O)CC#N

Energy above the relaxed shape: 0.0711 hartree

| atom | x (bohr) | y (bohr) | z (bohr) | Fx (hartree/bohr) | Fy (hartree/bohr) | Fz (hartree/bohr) |
| --- | --- | --- | --- | --- | --- | --- |
| C1 | 5.357 | 2.745 | 1.873 | -0.0886 | -0.0426 | 0.0655 |
| C2 | 2.393 | 2.976 | 1.757 | 0.0441 | 0.0641 | -0.0335 |
| O3 | 1.436 | 4.982 | 1.038 | 0.0004 | -0.0533 | 0.0231 |
| O4 | 1.248 | 0.808 | 2.364 | 0.0254 | 0.0002 | 0.0095 |
| C5 | -1.300 | 0.824 | 2.453 | -0.0384 | 0.0470 | -0.0508 |
| O6 | -2.251 | 0.336 | -0.164 | 0.0076 | -0.0019 | 0.0421 |
| C7 | -2.335 | -2.163 | -0.693 | -0.0260 | 0.0823 | -0.1091 |
| O8 | -1.894 | -3.885 | 0.498 | 0.0259 | -0.0876 | 0.0857 |
| C9 | -3.031 | -2.316 | -3.503 | -0.0225 | 0.0066 | -0.0440 |
| C10 | -3.500 | -4.905 | -4.584 | 0.0433 | 0.3306 | 0.1074 |
| N11 | -3.609 | -6.834 | -5.060 | -0.0245 | -0.3134 | -0.0853 |
| H12 | 5.769 | 2.364 | 3.866 | 0.0057 | 0.0018 | -0.0051 |
| H13 | 6.141 | 4.315 | 1.248 | 0.0337 | 0.0735 | -0.0266 |
| H14 | 5.857 | 1.203 | 0.828 | 0.0165 | -0.0425 | -0.0272 |
| H15 | -2.107 | 2.729 | 2.897 | 0.0097 | -0.0189 | -0.0025 |
| H16 | -1.894 | -0.608 | 3.635 | -0.0132 | -0.0292 | 0.0233 |
| H17 | -1.658 | -1.223 | -4.722 | -0.0103 | -0.0168 | 0.0170 |
| H18 | -4.840 | -1.320 | -3.897 | 0.0113 | 0.0002 | 0.0107 |

# C=CC[C@@H]1CC[C@H]1C#CC

Energy above the relaxed shape: 0.0589 hartree

| atom | x (bohr) | y (bohr) | z (bohr) | Fx (hartree/bohr) | Fy (hartree/bohr) | Fz (hartree/bohr) |
| --- | --- | --- | --- | --- | --- | --- |
| C1 | 6.718 | 0.662 | 3.591 | -0.0490 | -0.0281 | -0.0484 |
| C2 | 5.304 | 0.742 | 1.458 | 0.0035 | 0.0391 | -0.0134 |
| C3 | 3.056 | -0.797 | 0.648 | -0.0028 | -0.0283 | 0.0873 |
| C4 | 0.531 | 0.511 | 0.850 | 0.0790 | 0.0789 | -0.0844 |
| C5 | -0.498 | 1.624 | 3.216 | 0.0067 | -0.0147 | 0.0516 |
| C6 | -3.161 | 0.928 | 2.211 | 0.0032 | 0.0163 | -0.0142 |
| C7 | -1.720 | -0.796 | 0.172 | -0.0793 | -0.0511 | 0.0712 |
| C8 | -2.993 | -1.301 | -2.096 | -0.0181 | 0.0149 | -0.0945 |
| C9 | -3.892 | -1.296 | -4.264 | 0.0271 | -0.0016 | 0.0381 |
| C10 | -4.815 | -1.465 | -6.901 | 0.0286 | -0.0380 | 0.0260 |
| H11 | 8.232 | 1.874 | 3.907 | 0.0206 | 0.0160 | 0.0096 |
| H12 | 6.217 | -0.968 | 4.635 | 0.0083 | -0.0093 | 0.0266 |
| H13 | 5.599 | 2.328 | 0.116 | 0.0044 | -0.0080 | 0.0084 |
| H14 | 2.765 | -2.331 | 2.134 | 0.0128 | 0.0055 | -0.0173 |
| H15 | 3.333 | -1.693 | -1.089 | 0.0027 | -0.0103 | -0.0305 |
| H16 | 0.702 | 2.000 | -0.755 | -0.0047 | -0.0044 | 0.0288 |
| H17 | 0.019 | 3.596 | 3.756 | -0.0082 | -0.0161 | -0.0080 |
| H18 | 0.043 | 0.355 | 4.921 | -0.0084 | 0.0188 | -0.0258 |
| H19 | -3.932 | 2.553 | 1.217 | -0.0029 | 0.0014 | -0.0013 |
| H20 | -4.632 | 0.173 | 3.446 | 0.0071 | -0.0044 | -0.0020 |
| H21 | -1.707 | -2.587 | 1.177 | 0.0048 | -0.0125 | 0.0051 |
| H22 | -5.860 | -3.223 | -7.042 | -0.0067 | 0.0017 | -0.0063 |
| H23 | -3.310 | -1.517 | -8.300 | 0.0055 | -0.0018 | 0.0051 |
| H24 | -5.880 | 0.100 | -7.297 | -0.0342 | 0.0357 | -0.0115 |

# Cc1ccc(/C=C/C(=O)CCC(=O)O)cc1

Energy above the relaxed shape: 0.3784 hartree

| atom | x (bohr) | y (bohr) | z (bohr) | Fx (hartree/bohr) | Fy (hartree/bohr) | Fz (hartree/bohr) |
| --- | --- | --- | --- | --- | --- | --- |
| C1 | -4.391 | 1.999 | 9.538 | 0.1170 | 0.0577 | 0.0724 |
| C2 | -2.704 | 1.712 | 7.112 | -0.2652 | 0.0387 | 0.1044 |
| C3 | -4.409 | 1.551 | 5.164 | -0.0176 | 0.0261 | -0.0173 |
| C4 | -3.400 | 1.094 | 2.950 | -0.0372 | 0.0161 | -0.1662 |
| C5 | -0.694 | 0.925 | 2.249 | -0.0918 | -0.0225 | 0.0553 |
| C6 | 0.351 | 0.031 | 0.063 | 0.0440 | 0.0399 | -0.1776 |
| C7 | -0.776 | 0.308 | -2.591 | 0.0296 | -0.0054 | 0.1560 |
| C8 | 0.302 | -0.087 | -4.987 | 0.1723 | 0.0151 | 0.2119 |
| O9 | -0.895 | -0.430 | -6.647 | -0.1134 | -0.0309 | -0.2100 |
| C10 | 3.533 | -0.523 | -4.630 | -0.1381 | -0.0164 | -0.1565 |
| C11 | 3.928 | -1.181 | -7.404 | 0.0899 | 0.1323 | -0.0472 |
| C12 | 3.322 | -3.461 | -8.261 | -0.0939 | -0.2393 | 0.0071 |
| O13 | 2.593 | -5.210 | -6.618 | 0.0356 | 0.0722 | -0.0786 |
| O14 | 3.359 | -4.218 | -10.904 | 0.0054 | -0.0039 | 0.0451 |
| C15 | 0.582 | 0.841 | 4.373 | 0.0507 | 0.0114 | 0.1269 |
| C16 | -0.507 | 1.159 | 7.046 | 0.2619 | -0.0343 | -0.0513 |
| H17 | -5.373 | 3.893 | 10.007 | 0.0125 | -0.0355 | -0.0184 |
| H18 | -2.469 | 2.001 | 11.295 | -0.0567 | 0.0065 | -0.0413 |
| H19 | -5.232 | 0.371 | 10.264 | -0.0259 | -0.0251 | -0.0039 |
| H20 | -6.307 | 2.293 | 5.544 | 0.0057 | -0.0154 | -0.0121 |
| H21 | -4.799 | 1.338 | 0.955 | 0.0372 | -0.0133 | 0.0628 |
| H22 | 2.530 | 0.175 | -0.047 | -0.0362 | -0.0156 | 0.0095 |
| H23 | -2.701 | 0.588 | -2.476 | -0.0433 | 0.0059 | -0.0066 |
| H24 | 4.483 | 0.954 | -4.269 | 0.0651 | 0.1099 | 0.0385 |
| H25 | 3.663 | -2.030 | -3.600 | 0.0138 | -0.0845 | 0.0633 |
| H26 | 5.976 | -1.231 | -7.863 | 0.0076 | -0.0020 | 0.0107 |
| H27 | 3.730 | 0.305 | -9.179 | -0.0152 | -0.0235 | 0.0527 |
| H28 | 3.126 | -6.138 | -11.040 | 0.0032 | 0.0510 | 0.0184 |
| H29 | 2.587 | 0.761 | 4.681 | 0.0118 | -0.0084 | -0.0213 |
| H30 | 0.942 | 1.289 | 8.656 | -0.0286 | -0.0066 | -0.0265 |

# O=C1OC[C@@H]([N+](=O)[O-])[C@H]1c1ccc(Cl)cc1

Energy above the relaxed shape: 0.0520 hartree

| atom | x (bohr) | y (bohr) | z (bohr) | Fx (hartree/bohr) | Fy (hartree/bohr) | Fz (hartree/bohr) |
| --- | --- | --- | --- | --- | --- | --- |
| O1 | 2.922 | 0.438 | -4.711 | 0.0000 | 0.0010 | 0.0015 |
| C2 | 2.125 | 1.888 | -3.184 | 0.0004 | -0.0020 | -0.0022 |
| O3 | 1.622 | 4.338 | -3.729 | -0.0002 | 0.0004 | 0.0004 |
| C4 | 0.586 | 5.625 | -1.596 | 0.0002 | 0.0005 | -0.0004 |
| C5 | -0.109 | 3.612 | 0.343 | -0.0003 | -0.0008 | 0.0011 |
| N6 | -2.805 | 2.818 | 0.048 | -0.0007 | -0.0006 | -0.0017 |
| O7 | -4.037 | 2.526 | 1.970 | 0.0000 | 0.0000 | 0.0006 |
| O8 | -3.552 | 2.457 | -2.108 | 0.0003 | 0.0005 | 0.0009 |
| C9 | 1.632 | 1.413 | -0.383 | -0.0037 | -0.0024 | -0.0057 |
| C10 | 0.764 | -1.195 | 0.325 | 0.0490 | 0.0322 | 0.0766 |
| C11 | -0.589 | -2.805 | -0.939 | -0.0510 | 0.0806 | -0.2112 |
| C12 | -1.531 | -5.036 | -0.568 | -0.0183 | -0.0805 | 0.0504 |
| C13 | -0.938 | -5.924 | 1.826 | -0.0040 | -0.0163 | 0.0086 |
| Cl14 | -1.988 | -8.876 | 2.755 | 0.0000 | -0.0014 | 0.0018 |
| C15 | 0.501 | -4.491 | 3.488 | 0.0008 | 0.0013 | 0.0007 |
| C16 | 1.345 | -2.129 | 2.719 | 0.0103 | 0.0066 | 0.0155 |
| H17 | 2.013 | 6.890 | -0.820 | -0.0001 | -0.0002 | -0.0001 |
| H18 | -1.040 | 6.707 | -2.228 | 0.0002 | -0.0002 | 0.0001 |
| H19 | 0.075 | 4.219 | 2.291 | 0.0000 | -0.0001 | -0.0004 |
| H20 | 3.442 | 1.789 | 0.545 | -0.0006 | -0.0015 | 0.0003 |
| H21 | -1.130 | -1.985 | -3.183 | 0.0152 | -0.0230 | 0.0638 |
| H22 | -2.641 | -6.188 | -1.833 | 0.0017 | 0.0066 | -0.0033 |
| H23 | 0.951 | -5.218 | 5.339 | -0.0001 | 0.0000 | -0.0002 |
| H24 | 2.472 | -1.006 | 4.003 | 0.0009 | -0.0008 | 0.0028 |

# CC(=O)Cc1ccc(-c2ccc(Cl)cc2)s1

Energy above the relaxed shape: 0.0182 hartree

| atom | x (bohr) | y (bohr) | z (bohr) | Fx (hartree/bohr) | Fy (hartree/bohr) | Fz (hartree/bohr) |
| --- | --- | --- | --- | --- | --- | --- |
| C1 | 6.017 | 0.583 | -4.729 | 0.0295 | -0.0144 | -0.0144 |
| C2 | 3.919 | 0.252 | -6.595 | 0.0150 | -0.0121 | 0.0362 |
| O3 | 3.676 | 1.575 | -8.383 | -0.0051 | 0.0245 | -0.0363 |
| C4 | 2.144 | -1.815 | -6.002 | -0.0557 | -0.0105 | -0.0040 |
| C5 | 1.115 | -1.821 | -3.331 | 0.0146 | -0.0240 | 0.0134 |
| C6 | 1.655 | -3.602 | -1.414 | -0.0067 | 0.0374 | -0.0318 |
| C7 | 0.559 | -2.948 | 0.908 | -0.0134 | 0.0046 | 0.0053 |
| C8 | -0.915 | -0.827 | 0.789 | -0.0063 | 0.0304 | 0.0033 |
| C9 | -2.290 | 0.546 | 2.872 | -0.0113 | -0.0189 | -0.0545 |
| C10 | -1.636 | 0.156 | 5.323 | 0.0067 | 0.0041 | 0.0342 |
| C11 | -3.029 | 1.290 | 7.270 | 0.0075 | 0.0020 | -0.0126 |
| C12 | -5.047 | 2.808 | 6.612 | 0.0030 | -0.0063 | 0.0374 |
| Cl13 | -6.772 | 4.149 | 9.139 | 0.0044 | -0.0018 | -0.0149 |
| C14 | -5.750 | 3.130 | 4.137 | -0.0466 | 0.0296 | 0.0135 |
| C15 | -4.487 | 1.982 | 2.257 | 0.0364 | -0.0145 | -0.0102 |
| S16 | -0.824 | 0.541 | -2.255 | 0.0027 | -0.0135 | 0.0176 |
| H17 | 6.957 | -1.268 | -4.295 | -0.0082 | 0.0152 | -0.0058 |
| H18 | 7.387 | 1.889 | -5.580 | -0.0031 | -0.0036 | 0.0083 |
| H19 | 5.321 | 1.256 | -2.965 | -0.0063 | 0.0088 | 0.0134 |
| H20 | 2.976 | -3.632 | -6.322 | 0.0110 | -0.0104 | -0.0017 |
| H21 | 0.516 | -1.697 | -7.364 | 0.0153 | 0.0004 | 0.0107 |
| H22 | 2.866 | -5.162 | -1.748 | 0.0075 | -0.0122 | -0.0015 |
| H23 | 0.685 | -4.010 | 2.632 | 0.0029 | -0.0046 | 0.0021 |
| H24 | 0.025 | -0.920 | 5.877 | -0.0032 | 0.0001 | -0.0062 |
| H25 | -2.415 | 1.084 | 9.190 | -0.0027 | -0.0010 | 0.0056 |
| H26 | -7.464 | 4.264 | 3.812 | 0.0115 | -0.0060 | -0.0030 |
| H27 | -5.075 | 2.268 | 0.332 | 0.0005 | -0.0034 | -0.0040 |